Reaction enthalpies from bond strengths, calculated (isolated molecules, 298.15 K, bond dissociation enthalpies in kcal/mol, from a machine-learned potential, ±0.4 kcal/mol)

CN(CBr)C(=O)CS + [H][H] (hydrogen) -> CNCBr + O=CCS: ΔH 7.1 kcal/mol
  broken: N-C in CN(CBr)C(=O)CS 92.5, H-H in [H][H] (hydrogen) 104.1
  formed: N-H in CNCBr 99.8, C-H in O=CCS 89.7

[SiH3]CPCCl + OO (hydrogen peroxide) -> OPC[SiH3] + OCCl: ΔH -68.6 kcal/mol
  broken: P-C in [SiH3]CPCCl 69.2, O-O in OO (hydrogen peroxide) 50.1
  formed: P-O in OPC[SiH3] 93.3, C-O in OCCl 94.6

NCC[SiH2]N + Cl (hydrogen chloride) -> NCC(Cl)[SiH2]N + [H][H] (hydrogen): ΔH 15.7 kcal/mol
  broken: C-H in NCC[SiH2]N 98.3, Cl-H in Cl (hydrogen chloride) 103.0
  formed: C-Cl in NCC(Cl)[SiH2]N 81.5, H-H in [H][H] (hydrogen) 104.1

ClCC1CCO1 + C (methane) -> CCCl (chloroethane) + C1COC1: ΔH 7.5 kcal/mol
  broken: C-C in ClCC1CCO1 87.0, C-H in C (methane) 104.7
  formed: C-C in CCCl (chloroethane) 89.2, C-H in C1COC1 95.0

O=C(O)CC(CO)CO + C (methane) -> CCO (ethanol) + O=C(O)CCCO: ΔH 5.9 kcal/mol
  broken: C-C in O=C(O)CC(CO)CO 87.5, C-H in C (methane) 104.7
  formed: C-C in CCO (ethanol) 87.0, C-H in O=C(O)CCCO 99.3

CC(C)CSCC1CC1 + N (ammonia) -> CC(C)CSCN + C1CC1 (cyclopropane): ΔH 10.4 kcal/mol
  broken: C-C in CC(C)CSCC1CC1 91.1, N-H in N (ammonia) 107.2
  formed: C-N in CC(C)CSCN 79.2, C-H in C1CC1 (cyclopropane) 108.7

COC=CO + N (ammonia) -> CON + C=CO (vinyl alcohol): ΔH 38.1 kcal/mol
  broken: O-C in COC=CO 99.3, N-H in N (ammonia) 107.2
  formed: O-N in CON 55.3, C-H in C=CO (vinyl alcohol) 113.1